Bond strengths of Nc1nc2c(s1)OCN2C=NO (calculated, gas phase, 298.15 K, from a machine-learned potential, ±0.5 kcal/mol)

bond  radicals formed                                bond dissociation enthalpy (kcal/mol)
C-N   amino radical, [NH2] + ON=CN1COc2s[c]nc21      105.7
C-N   Nc1nc2c(s1)OC[N]2 + [CH]=NO                    64.7
N-O   [N]=CN1COc2sc(N)nc21 + hydroxyl radical, [OH]  63.1
N-H   [NH]c1nc2c(s1)OCN2C=NO + hydrogen atom, [H]    73.5
C-H   Nc1nc2c(s1)O[CH]N2C=NO + hydrogen atom, [H]    89.1
C-H   Nc1nc2c(s1)OCN2[C]=NO + hydrogen atom, [H]     106.1
O-H   Nc1nc2c(s1)OCN2C=N[O] + hydrogen atom, [H]     86.3